Computed positions (Å), relaxed positions (Å), forces (eV/Å, ±0.009) and work on the way back, half of force times distance (eV), distorted molecules. Atoms in the order of the SMILES, hydrogens last

[SiH3][C@H]1C=C[C@H](Cl)C=C1

atom x y z x0 y0 z0 Fx Fy Fz work
Si1 -0.335 -0.783 2.195 -0.335 -0.783 2.195 -0.023 0.299 0.352 0.000
C2 -0.125 -0.916 0.345 -0.132 -1.023 0.328 -0.390 -4.460 -0.029 0.240
C3 -1.239 -0.312 -0.376 -1.239 -0.312 -0.376 -0.292 1.066 -0.332 0.000
C4 -1.055 0.775 -1.129 -1.055 0.775 -1.129 -0.207 0.101 -0.188 0.000
C5 0.292 1.354 -1.397 0.292 1.354 -1.397 -0.022 0.053 0.095 0.000
Cl6 0.520 1.476 -3.204 0.520 1.476 -3.204 0.000 -0.001 -0.009 0.000
C7 1.412 0.550 -0.833 1.412 0.550 -0.833 0.273 0.058 -0.134 0.000
C8 1.216 -0.536 -0.082 1.216 -0.536 -0.082 0.538 0.972 -0.216 0.000
H9 0.726 -1.525 2.905 0.726 -1.525 2.905 0.009 -0.016 -0.063 0.000
H10 -1.654 -1.296 2.617 -1.654 -1.296 2.617 0.012 -0.015 -0.063 0.000
H11 -0.234 0.654 2.506 -0.234 0.654 2.506 -0.016 0.025 0.153 0.000
H12 -0.211 -2.103 0.159 -0.211 -2.103 0.159 0.135 2.117 0.491 0.000
H13 -2.244 -0.686 -0.228 -2.244 -0.686 -0.228 0.093 -0.083 0.075 0.000
H14 -1.897 1.268 -1.595 -1.897 1.268 -1.595 0.026 -0.028 -0.082 0.000
H15 0.348 2.395 -1.080 0.348 2.395 -1.080 0.004 -0.007 -0.013 0.000
H16 2.413 0.875 -1.079 2.413 0.875 -1.079 -0.011 -0.028 -0.083 0.000
H17 2.076 -1.082 0.289 2.076 -1.082 0.289 -0.129 -0.054 0.044 0.000

Sum of the work: 0.240 eV. Energy above the relaxed shape: 0.261 eV

CC#C/C=C\C=C\[N+](=O)[O-]

atom x y z x0 y0 z0 Fx Fy Fz work
C1 -1.457 -0.598 3.260 -1.457 -0.598 3.260 0.012 0.019 -0.011 0.000
C2 -0.962 -1.047 1.964 -0.962 -1.047 1.964 -0.011 -0.009 0.000 0.000
C3 -0.554 -1.418 0.888 -0.554 -1.418 0.888 -0.019 0.003 0.041 0.000
C4 -0.081 -1.880 -0.369 -0.081 -1.880 -0.369 0.028 0.042 -0.042 0.000
C5 0.426 -1.079 -1.330 0.426 -1.079 -1.330 0.062 -0.068 -0.137 0.000
C6 0.542 0.351 -1.181 0.542 0.351 -1.181 -1.565 -1.422 3.269 0.000
C7 1.010 1.164 -2.043 1.048 1.133 -2.139 2.976 -0.125 -7.036 0.396
N8 1.148 2.566 -1.947 1.148 2.566 -1.947 -0.295 0.892 0.934 0.000
O9 1.624 3.198 -2.885 1.624 3.198 -2.885 -0.071 -0.428 0.048 0.000
O10 0.765 3.055 -0.894 0.765 3.055 -0.894 -0.054 0.613 0.318 0.000
H11 -2.197 -1.294 3.648 -2.197 -1.294 3.648 -0.009 -0.004 0.006 0.000
H12 -1.917 0.385 3.175 -1.917 0.385 3.175 0.006 -0.012 0.000 0.000
H13 -0.640 -0.531 3.977 -0.640 -0.531 3.977 0.000 0.000 -0.002 0.000
H14 -0.137 -2.945 -0.551 -0.137 -2.945 -0.551 0.007 0.025 -0.008 0.000
H15 0.766 -1.526 -2.255 0.766 -1.526 -2.255 -0.005 0.019 -0.007 0.000
H16 0.210 0.809 -0.260 0.210 0.809 -0.260 -0.140 -0.230 0.262 0.000
H17 1.417 0.820 -3.102 1.417 0.820 -3.102 -0.921 0.686 2.367 0.000

Sum of the work: 0.396 eV. Energy above the relaxed shape: 0.410 eV

CC(=O)O[C@@H](CF)CCl

atom x y z x0 y0 z0 Fx Fy Fz work
C1 -0.118 -1.685 2.245 -0.118 -1.685 2.245 0.125 -0.161 0.347 0.000
C2 0.391 -0.539 1.427 0.391 -0.539 1.427 2.289 -0.695 3.290 0.000
O3 1.362 0.129 1.671 1.362 0.129 1.671 0.950 0.363 0.560 0.000
O4 -0.334 -0.354 0.433 -0.396 -0.336 0.347 -3.607 1.350 -5.407 0.356
C5 -0.010 0.744 -0.518 -0.010 0.744 -0.518 0.435 -0.293 0.818 0.000
C6 1.110 0.313 -1.433 1.110 0.313 -1.433 -0.018 -0.136 0.093 0.000
F7 0.670 -0.706 -2.263 0.670 -0.706 -2.263 -0.015 0.000 -0.012 0.000
C8 -1.283 1.105 -1.255 -1.283 1.105 -1.255 -0.123 -0.339 0.241 0.000
Cl9 -1.031 2.573 -2.229 -1.031 2.573 -2.229 0.054 -0.086 0.085 0.000
H10 -1.126 -1.465 2.591 -1.126 -1.465 2.591 0.016 -0.006 0.010 0.000
H11 0.541 -1.846 3.090 0.541 -1.846 3.090 -0.025 -0.042 0.024 0.000
H12 -0.169 -2.580 1.628 -0.169 -2.580 1.628 0.014 0.000 0.011 0.000
H13 0.339 1.583 0.084 0.339 1.583 0.084 0.000 -0.017 -0.061 0.000
H14 1.951 -0.058 -0.853 1.951 -0.058 -0.853 -0.006 0.021 0.012 0.000
H15 1.423 1.148 -2.057 1.423 1.148 -2.057 -0.030 0.020 0.012 0.000
H16 -1.582 0.307 -1.926 -1.582 0.307 -1.926 -0.022 0.007 -0.020 0.000
H17 -2.077 1.313 -0.547 -2.077 1.313 -0.547 -0.039 0.013 -0.003 0.000

Sum of the work: 0.356 eV. Energy above the relaxed shape: 0.326 eV